# Effects of one substituent (calculated, isolated molecules, 298.15 K, from a machine-learned potential, ±3 kJ/mol)

## Bond dissociation enthalpy

substituent: molecule, product, bond dissociation enthalpy (kJ/mol)
methylthio: CSc1ccccc1 (methylthiobenzene), CSc1c[c]ccc1 + [H], 466.4
dimethylamino: CN(C)c1ccccc1 (dimethylaminobenzene), CN(C)c1c[c]ccc1 + [H], 469.0
tert-butyl: CC(C)(C)c1ccccc1 (tert-butylbenzene), CC(C)(C)c1c[c]ccc1 + [H], 469.8
isopropyl: CC(C)c1ccccc1 (isopropylbenzene), CC(C)c1c[c]ccc1 + [H], 470.0
methoxy: COc1ccccc1 (anisole), COc1c[c]ccc1 + [H], 470.1
amino: Nc1ccccc1 (aniline), Nc1c[c]ccc1 + [H], 470.3
cyclopropyl: c1ccc(C2CC2)cc1 (cyclopropylbenzene), [c]1cccc(C2CC2)c1 + [H], 470.3
benzyl: c1ccc(Cc2ccccc2)cc1 (benzylbenzene), [c]1cccc(Cc2ccccc2)c1 + [H], 470.3
methyl: Cc1ccccc1 (toluene), Cc1c[c]ccc1 + [H], 470.4
ethyl: CCc1ccccc1 (ethylbenzene), CCc1c[c]ccc1 + [H], 470.4
aminomethyl: NCc1ccccc1 (aminomethylbenzene), NCc1c[c]ccc1 + [H], 470.5
hydroxymethyl: OCc1ccccc1 (benzyl alcohol), OCc1c[c]ccc1 + [H], 470.7
vinyl: C=Cc1ccccc1 (styrene), C=Cc1c[c]ccc1 + [H], 470.9
acetamido: CC(=O)Nc1ccccc1 (acetamidobenzene), CC(=O)Nc1c[c]ccc1 + [H], 470.9
mercapto: Sc1ccccc1 (thiophenol), Sc1c[c]ccc1 + [H], 471.0
H: c1ccccc1 (benzene), [c]1ccccc1 + [H], 471.0
phenyl: c1ccc(-c2ccccc2)cc1 (biphenyl), [c]1cccc(-c2ccccc2)c1 + [H], 471.1
hydroxy: Oc1ccccc1 (phenol), Oc1c[c]ccc1 + [H], 471.2
acetyl: CC(=O)c1ccccc1 (acetophenone), CC(=O)c1c[c]ccc1 + [H], 471.6
bromo: Brc1ccccc1 (bromobenzene), Brc1c[c]ccc1 + [H], 471.9
carbamoyl: NC(=O)c1ccccc1 (carbamoylbenzene), NC(=O)c1c[c]ccc1 + [H], 472.2
chloro: Clc1ccccc1 (chlorobenzene), Clc1c[c]ccc1 + [H], 472.2
ethynyl: C#Cc1ccccc1 (ethynylbenzene), C#Cc1c[c]ccc1 + [H], 472.2
formyl: O=Cc1ccccc1 (benzaldehyde), O=Cc1c[c]ccc1 + [H], 472.3
acetoxy: CC(=O)Oc1ccccc1 (phenyl acetate), CC(=O)Oc1c[c]ccc1 + [H], 472.3
methoxycarbonyl: COC(=O)c1ccccc1 (methoxycarbonylbenzene), COC(=O)c1c[c]ccc1 + [H], 472.5
fluoro: Fc1ccccc1 (fluorobenzene), Fc1c[c]ccc1 + [H], 472.6
carboxy: O=C(O)c1ccccc1 (benzoic acid), O=C(O)c1c[c]ccc1 + [H], 472.9
methylsulfonyl: CS(=O)(=O)c1ccccc1 (methylsulfonylbenzene), CS(=O)(=O)c1c[c]ccc1 + [H], 473.7
trifluoromethyl: FC(F)(F)c1ccccc1 (trifluoromethylbenzene), FC(F)(F)c1c[c]ccc1 + [H], 474.0
cyano: N#Cc1ccccc1 (benzonitrile), N#Cc1c[c]ccc1 + [H], 474.4
nitro: O=[N+]([O-])c1ccccc1 (nitrobenzene), O=[N+]([O-])c1c[c]ccc1 + [H], 475.0

fluoro: CSc1cccc(C(=O)NCF)c1, CSc1cccc([C]=O)c1 + [NH]CF, 389.6
chloro: CSc1cccc(C(=O)NCCl)c1, CSc1cccc([C]=O)c1 + [NH]CCl, 399.9
nitro: CSc1cccc(C(=O)NC[N+](=O)[O-])c1, CSc1cccc([C]=O)c1 + [NH]C[N+](=O)[O-], 401.0
carbamoyl: CSc1cccc(C(=O)NCC(N)=O)c1, CSc1cccc([C]=O)c1 + [NH]CC(N)=O, 401.5
bromo: CSc1cccc(C(=O)NCBr)c1, CSc1cccc([C]=O)c1 + [NH]CBr, 401.8
cyano: CSc1cccc(C(=O)NCC#N)c1, CSc1cccc([C]=O)c1 + N#CC[NH], 402.4
dimethylamino: CSc1cccc(C(=O)NCN(C)C)c1, CSc1cccc([C]=O)c1 + CN(C)C[NH], 402.5
H: CNC(=O)c1cccc(SC)c1, C[NH] + CSc1cccc([C]=O)c1, 402.7
methyl: CCNC(=O)c1cccc(SC)c1, CC[NH] + CSc1cccc([C]=O)c1, 403.3
ethyl: CCCNC(=O)c1cccc(SC)c1, CCC[NH] + CSc1cccc([C]=O)c1, 403.3
isopropyl: CSc1cccc(C(=O)NCC(C)C)c1, CSc1cccc([C]=O)c1 + CC(C)C[NH], 403.4
ethynyl: C#CCNC(=O)c1cccc(SC)c1, C#CC[NH] + CSc1cccc([C]=O)c1, 403.5
cyclopropyl: CSc1cccc(C(=O)NCC2CC2)c1, CSc1cccc([C]=O)c1 + [NH]CC1CC1, 403.5
mercapto: CSc1cccc(C(=O)NCS)c1, CSc1cccc([C]=O)c1 + [NH]CS, 404.0
tert-butyl: CSc1cccc(C(=O)NCC(C)(C)C)c1, CSc1cccc([C]=O)c1 + CC(C)(C)C[NH], 404.0
vinyl: C=CCNC(=O)c1cccc(SC)c1, C=CC[NH] + CSc1cccc([C]=O)c1, 404.0
amino: CSc1cccc(C(=O)NCN)c1, CSc1cccc([C]=O)c1 + [NH]CN, 404.2
hydroxymethyl: CSc1cccc(C(=O)NCCO)c1, CSc1cccc([C]=O)c1 + [NH]CCO, 404.6
methylthio: CSCNC(=O)c1cccc(SC)c1, CSC[NH] + CSc1cccc([C]=O)c1, 404.8
methoxy: COCNC(=O)c1cccc(SC)c1, COC[NH] + CSc1cccc([C]=O)c1, 405.2
carboxy: CSc1cccc(C(=O)NCC(=O)O)c1, CSc1cccc([C]=O)c1 + [NH]CC(=O)O, 405.7
trifluoromethyl: CSc1cccc(C(=O)NCC(F)(F)F)c1, CSc1cccc([C]=O)c1 + [NH]CC(F)(F)F, 405.7
phenyl: CSc1cccc(C(=O)NCc2ccccc2)c1, CSc1cccc([C]=O)c1 + [NH]Cc1ccccc1, 405.8
methoxycarbonyl: COC(=O)CNC(=O)c1cccc(SC)c1, COC(=O)C[NH] + CSc1cccc([C]=O)c1, 406.2
aminomethyl: CSc1cccc(C(=O)NCCN)c1, CSc1cccc([C]=O)c1 + [NH]CCN, 407.1
formyl: CSc1cccc(C(=O)NCC=O)c1, CSc1cccc([C]=O)c1 + [NH]CC=O, 408.1
hydroxy: CSc1cccc(C(=O)NCO)c1, CSc1cccc([C]=O)c1 + [NH]CO, 409.1
acetyl: CSc1cccc(C(=O)NCC(C)=O)c1, CSc1cccc([C]=O)c1 + CC(=O)C[NH], 409.1
methylsulfonyl: CSc1cccc(C(=O)NCS(C)(=O)=O)c1, CSc1cccc([C]=O)c1 + CS(=O)(=O)C[NH], 410.3
acetoxy: CSc1cccc(C(=O)NCOC(C)=O)c1, CSc1cccc([C]=O)c1 + CC(=O)OC[NH], 412.8
acetamido: CSc1cccc(C(=O)NCNC(C)=O)c1, CSc1cccc([C]=O)c1 + CC(=O)NC[NH], 415.4

## Proton affinity

substituent: molecule, product, proton affinity (kJ/mol)
formyl: O=CC(=O)CC(=O)c1ccc(C(F)(F)F)cc1, O=CC(=O)CC(=[OH+])c1ccc(C(F)(F)F)cc1, 841.5
H: O=CCC(=O)c1ccc(C(F)(F)F)cc1, O=CCC(=[OH+])c1ccc(C(F)(F)F)cc1, 853.2
methyl: CC(=O)CC(=O)c1ccc(C(F)(F)F)cc1, CC(=O)CC(=[OH+])c1ccc(C(F)(F)F)cc1, 872.7
dihydroxyboryl: O=C(CC(=O)c1ccc(C(F)(F)F)cc1)B(O)O, O=C(CC(=[OH+])c1ccc(C(F)(F)F)cc1)B(O)O, 872.7
vinyl: C=CC(=O)CC(=O)c1ccc(C(F)(F)F)cc1, C=CC(=O)CC(=[OH+])c1ccc(C(F)(F)F)cc1, 877.7
methoxy: COC(=O)CC(=O)c1ccc(C(F)(F)F)cc1, COC(=O)CC(=[OH+])c1ccc(C(F)(F)F)cc1, 879.4